Relaxed molecules: calculated positions (Å); atoms in the order of the SMILES, hydrogens last

**NC(=O)[C@H]1CSCS1**

Bonds of each atom but hydrogen, with their lengths:
N1: C2 1.35, H9 1.00, H10 1.00
C2: N1 1.35, O3 1.22, C4 1.53
O3: C2 1.22
C4: C2 1.53, C5 1.53, S8 1.82, H11 1.09
C5: C4 1.53, S6 1.80, H12 1.09, H13 1.08
S6: C5 1.80, C7 1.80
C7: S6 1.80, S8 1.82, H14 1.09, H15 1.09
S8: C4 1.82, C7 1.82

Double bond: C2=O3

{"atoms": ["N", "C", "O", "C", "C", "S", "C", "S", "H", "H", "H", "H", "H", "H", "H"],
 "positions": [[1.9, 0.02, 1.29], [0.66, -0.5, 1.38], [0.09, -0.72, 2.44], [-0.04, -0.87, 0.07], [-1.47, -0.34, 0.08], [-1.37, 1.41, -0.34], [-0.36, 1.1, -1.8], [0.76, -0.3, -1.46], [2.25, 0.32, 0.4], [2.35, 0.31, 2.14], [-0.05, -1.96, 0.03], [-2.08, -0.87, -0.65], [-1.89, -0.43, 1.07], [-0.98, 0.85, -2.66], [0.23, 1.99, -2.01]]}

**COC(=O)C(=O)CS**

Bonds of each atom but hydrogen, with their lengths:
C1: O2 1.43, H9 1.08, H10 1.09, H11 1.08
O2: C1 1.43, C3 1.32
C3: O2 1.32, O4 1.20, C5 1.53
O4: C3 1.20
C5: C3 1.53, O6 1.20, C7 1.51
O6: C5 1.20
C7: C5 1.51, S8 1.82, H12 1.09, H13 1.09
S8: C7 1.82, H14 1.34

Double bonds: C3=O4, C5=O6

{"atoms": ["C", "O", "C", "O", "C", "O", "C", "S", "H", "H", "H", "H", "H", "H"],
 "positions": [[-0.46, -0.14, 2.58], [0.44, -0.35, 1.49], [0.05, 0.18, 0.34], [-0.97, 0.79, 0.17], [1.07, -0.05, -0.78], [2.18, -0.45, -0.55], [0.56, 0.27, -2.16], [-0.67, -0.97, -2.67], [-0.58, 0.92, 2.77], [-1.43, -0.57, 2.35], [-0.01, -0.64, 3.43], [1.39, 0.21, -2.86], [0.11, 1.26, -2.19], [-1.67, -0.47, -1.94]]}

**CN(C)[C@H]1O[C@H]1c1ccccc1**

Bonds of each atom but hydrogen, with their lengths:
C1: N2 1.46, H13 1.09, H14 1.10, H15 1.08
N2: C1 1.46, C3 1.45, C4 1.42
C3: N2 1.45, H16 1.09, H17 1.10, H18 1.08
C4: N2 1.42, O5 1.42, C6 1.47, H19 1.10
O5: C4 1.42, C6 1.44
C6: C4 1.47, O5 1.44, C7 1.49, H20 1.09
C7: C6 1.49, C8 1.40, C12 1.39
C8: C7 1.40, C9 1.38, H21 1.07
C9: C8 1.38, C10 1.40, H22 1.09
C10: C9 1.40, C11 1.39, H23 1.08
C11: C10 1.39, C12 1.39, H24 1.07
C12: C7 1.39, C11 1.39, H25 1.08

Aromatic bonds: C7:C8, C7:C12, C8:C9, C9:C10, C10:C11, C11:C12

{"atoms": ["C", "N", "C", "C", "O", "C", "C", "C", "C", "C", "C", "C", "H", "H", "H", "H", "H", "H", "H", "H", "H", "H", "H", "H", "H"],
 "positions": [[0.54, -0.87, -1.99], [0.34, -1.57, -0.73], [0.8, -2.94, -0.8], [-1.03, -1.52, -0.35], [-1.3, -1.63, 1.04], [-1.55, -0.37, 0.4], [-0.71, 0.8, 0.77], [0.5, 0.65, 1.45], [1.26, 1.76, 1.76], [0.83, 3.04, 1.39], [-0.38, 3.19, 0.72], [-1.15, 2.07, 0.42], [0.22, 0.17, -1.88], [-0.02, -1.32, -2.82], [1.59, -0.88, -2.24], [1.87, -2.95, -1.0], [0.29, -3.51, -1.59], [0.62, -3.43, 0.15], [-1.73, -2.09, -0.97], [-2.61, -0.15, 0.28], [0.82, -0.34, 1.72], [2.2, 1.64, 2.29], [1.43, 3.9, 1.64], [-0.72, 4.17, 0.44], [-2.1, 2.19, -0.09]]}